Bonds broken and formed (calculated, gas phase, 298.15 K, bond dissociation enthalpies in kJ/mol, from a machine-learned potential, ±2 kJ/mol)

CSc1nc(C)no1 + hydrogen peroxide (OO) → water (O) + CSc1nc(CO)no1; broken H-C in CSc1nc(C)no1 390.4, O-O in hydrogen peroxide (OO) 209.5; formed H-O in water (O) 496.4, C-O in CSc1nc(CO)no1 351.8; ΔH 599.9 - 848.2 = -248.3 kJ/mol